## Computed conformers of CP(C)CSCc1ccc([N+](=O)[O-])cc1 (isolated molecules, atoms numbered as in the SMILES, hydrogens last, ±0.4 kJ/mol)

conformer: shape | ΔE (kJ/mol)
1: C1-P2-C4-S5 176°; P2-C4-S5-C6 65°; C4-S5-C6-C7 58°; S5-C6-C7-C8 -109°; C9-C10-N11-O12 1° | 0.0
2: C1-P2-C4-S5 -58°; P2-C4-S5-C6 162°; C4-S5-C6-C7 -64°; S5-C6-C7-C8 -65°; C9-C10-N11-O12 -1° | 6.5
3: C1-P2-C4-S5 -51°; P2-C4-S5-C6 180°; C4-S5-C6-C7 62°; S5-C6-C7-C8 69°; C9-C10-N11-O12 1° | 6.7
4: C1-P2-C4-S5 -177°; P2-C4-S5-C6 -73°; C4-S5-C6-C7 174°; S5-C6-C7-C8 -92°; C9-C10-N11-O12 180° | 7.9
5: C1-P2-C4-S5 79°; P2-C4-S5-C6 -143°; C4-S5-C6-C7 63°; S5-C6-C7-C8 67°; C9-C10-N11-O12 1° | 8.1